## Geometry (computed, gas phase, Å, at the energy minimum)

35
C10H12N6O6S
O 2.052 -0.872 -0.384
H -0.446 -0.926 3.618
C 1.225 2.125 1.256
C -0.835 0.827 -0.121
O 0.871 3.160 1.790
N 2.433 -3.474 -1.326
N 0.399 0.939 3.210
O -0.002 1.895 -2.870
H -0.878 -1.883 0.251
H 2.154 1.178 -0.308
O -1.912 0.694 -2.853
C -0.352 0.036 1.081
H 0.103 -1.969 1.675
H -1.670 1.317 -4.819
C 1.207 -1.684 -0.089
N 0.515 -4.053 -0.201
H -1.437 0.446 4.124
C -0.765 0.083 3.352
S 1.059 -5.410 -0.879
C 0.858 0.763 1.848
C 1.372 -3.107 -0.541
C -2.370 1.435 -3.997
C -0.022 -1.416 0.739
O -1.527 1.801 -0.060
H 0.136 1.918 3.297
H -2.460 2.486 -3.738
O -0.397 0.309 -1.302
H -1.955 0.900 1.927
H 1.728 0.109 1.803
H -3.335 1.012 -4.244
C -0.732 1.078 -2.410
H 2.098 2.917 -0.393
N 1.930 2.066 0.111
N 2.396 -4.733 -1.601
N -1.443 0.032 2.053
SMILES: COC(=O)OC(=O)[C@]1(CC(=O)c2nnsn2)NCN[C@@H]1C(N)=O